Calculated enthalpies of isomers (isolated molecules, 298.15 K):

C9H16O3S (±1 kJ/mol)

isomer: relative enthalpy (kJ/mol)
CS(=O)(=O)[C@@H]1CCC[C@H](C2CC2)O1: 0.0
CS(=O)(=O)[C@@H]1CCC[C@@H](C2CC2)O1: 7.8

C7H9F3O2 (±0.9 kJ/mol)

CC(=O)OC/C=C\CC(F)(F)F: 0.0
CC(=O)OC/C=C/CC(F)(F)F: 0.0

C15H23N5O3 (±1.4 kJ/mol)

CC(=O)Nc1nnc(N[C@@H]2CC[C@@H]3O[C@@H]4COCC[C@H]4C[C@H]32)[nH]1: 0.0
CC(=O)Nc1nnc(N[C@@H]2CC[C@@H]3O[C@H]4COCC[C@@H]4C[C@@H]32)[nH]1: 3.2
CC(=O)Nc1nnc(N[C@@H]2CC[C@@H]3O[C@H]4COCC[C@H]4C[C@@H]32)[nH]1: 10.5
CC(=O)Nc1nnc(N[C@@H]2CC[C@@H]3O[C@H]4COCC[C@@H]4C[C@H]32)[nH]1: 22.2

C10H10O3 (±1 kJ/mol)

O=C(O)Cc1cccc(/C=C/O)c1: 8.7
O=C(O)Cc1cccc(/C=C\O)c1: 0.0

C9H10O2 (±2 kJ/mol)

C#C[C@@H](CO)Cc1ccco1: 0.0
C=C/C=C(/C(=O)C=C)[C@@H]1CO1: 48.6

C9H18N2OS (±1 kJ/mol)

CN(C)[C@@]12C[C@@H](NO)CCC[C@H]1S2: 68.4
CN(C)[C@@]12C[C@@H](NO)CCC[C@@H]1S2: 2.9
CN(C)[C@@]12C[C@H](NO)CCC[C@H]1S2: 70.8
CN(C)[C@@]12C[C@H](NO)CCC[C@@H]1S2: 0.0